Calculated electron affinities of radicals (isolated molecules, 298.15 K, machine-learned potential, ±2 kJ/mol)

radical,anion,electron affinity (kJ/mol)
[CH2]C(=O)CCc1cccc(C(=O)O)c1,[CH2-]C(=O)CCc1cccc(C(=O)O)c1,213
CC(=O)[CH]Cc1cccc(C(=O)O)c1,CC(=O)[CH-]Cc1cccc(C(=O)O)c1,206
CC(=O)CCc1cccc(C([O])=O)c1,CC(=O)CCc1cccc(C(=O)[O-])c1,359
[CH2]C(=O)CCc1cccc(C=O)c1,[CH2-]C(=O)CCc1cccc(C=O)c1,219
CC(=O)[CH]Cc1cccc(C=O)c1,CC(=O)[CH-]Cc1cccc(C=O)c1,213